# Reaction thermochemistry (calculated, gas phase, 298.15 K, ±0.6 kcal/mol)

reaction: reaction enthalpy (kcal/mol); Gibbs energy of reaction (kcal/mol)
NN1CCC(S)CC1=O + ClCl ⇌ NN1CCC(S)C(Cl)C1=O + Cl: -26.9; -25.8
NN1CCC(S)CC1=O + ClCl ⇌ NN1CCC(S)(Cl)CC1=O + Cl: -29.5; -28.6